Tautomeric equilibria, computed (isolated molecules, 298.15 K, ±0.4 to 0.9 kcal/mol)

tautomer A: tautomer B, ΔH (A to B) (kcal/mol), ΔG (A to B) (kcal/mol)
CC(C)Nc1nnn[nH]1: CC(C)Nc1nn[nH]n1, -2.1, -2.0
CC(C)N=c1[nH]nn[nH]1: CC(C)Nc1nn[nH]n1, -13.7, -12.9
CC(C)N=c1nn[nH][nH]1: CC(C)Nc1nn[nH]n1, -30.5, -30.5
CC(C)N=c1[nH]ncc2sccc12: CC(C)Nc1nncc2sccc12, -4.7, -4.8
CC(C)OB(O)c1nccnc1C(=N)O: CC(C)OB(O)c1nccnc1C(N)=O, -12.9, -13.1
CC(C)OB(OCCO)C1(F)CCCC(=C(O)O)C1[N+](=O)[O-]: CC(C)OB(OCCO)C1(F)CCCC(C(=O)O)C1[N+](=O)[O-], -26.5, -25.4
CC(C)OB(OCCO)C1(F)CCCC(=C(O)O)C1=[N+]([O-])O: CC(C)OB(OCCO)C1(F)CCCC(C(=O)O)C1[N+](=O)[O-], -39.2, -38.8